## Reaction enthalpies from bond strengths (calculated, isolated molecules, 298.15 K, bond dissociation enthalpies in kcal/mol, ±0.5 kcal/mol)

CC(C)C1C=COC=C1 + N -> CN + CCC1C=COC=C1
Broken: C-C in CC(C)C1C=COC=C1 88.6, N-H in N 107.2
Formed: C-N in CN 84.2, C-H in CCC1C=COC=C1 99.1
ΔH = 195.8 - 183.3 = 12.5 kcal/mol

CC(=O)C1C=C1 + ClCl -> CC(=O)C1C=C1Cl + Cl
Broken: C-H in CC(=O)C1C=C1 109.4, Cl-Cl in ClCl 57.8
Formed: C-Cl in CC(=O)C1C=C1Cl 91.1, H-Cl in Cl 103.0
ΔH = 167.2 - 194.1 = -26.9 kcal/mol

CC1CCCC(N)N1 + N -> NCC1CCCC(N)N1 + [H][H]
Broken: C-H in CC1CCCC(N)N1 102.2, N-H in N 107.2
Formed: C-N in NCC1CCCC(N)N1 87.5, H-H in [H][H] 104.1
ΔH = 209.4 - 191.6 = 17.8 kcal/mol

CCCC1CC1 + C -> CCCCC1CC1 + [H][H]
Broken: C-H in CCCC1CC1 101.4, C-H in C 104.7
Formed: C-C in CCCCC1CC1 89.3, H-H in [H][H] 104.1
ΔH = 206.1 - 193.4 = 12.7 kcal/mol